**Calculated geometry (gas phase, Å, at the energy minimum)**

32
C9H12BF3N2O4S
C -0.32 -2.04 -1.63
H 0.08 0.70 -2.35
H 1.84 0.50 -2.37
O -2.93 -0.46 -0.21
H -1.27 -1.62 -1.98
C 2.20 -0.36 0.15
C 0.93 0.29 -0.39
C 0.66 1.58 0.42
F -2.81 1.33 3.50
C -0.39 -0.25 0.22
C -0.11 0.68 1.42
O -1.87 1.40 -1.13
H -2.77 -1.28 0.26
H -0.25 -3.07 -1.96
H 2.23 -0.39 1.24
N 2.82 -2.57 -2.82
H 0.54 0.26 2.18
F -0.86 0.68 4.12
H -2.77 1.60 -1.38
H 3.06 0.22 -0.18
C -1.73 0.70 3.11
H 1.54 3.14 1.15
O 1.80 2.25 0.89
S -0.39 -2.07 0.22
H 2.32 -1.38 -0.20
F -2.04 -0.58 2.85
H -0.03 2.24 -0.08
C 1.87 -1.96 -2.52
B -1.79 0.24 -0.41
N 0.76 -1.28 -2.23
O -1.23 1.32 2.03
C 0.91 0.16 -1.91
SMILES: C[C@@]12CN(C#N)CS[C@@]1(B(O)O)[C@H](OC(F)(F)F)[C@H]2O